## Calculated acidities (isolated molecules, 298.15 K, ±0.02 eV)

### NC(=O)c1c[nH]c2cc(O)ccc12

ion formed: atom, deprotonation enthalpy (eV)
NC(=O)c1c[n-]c2cc(O)ccc12: N, 14.641
NC(=O)c1c[nH]c2cc([O-])ccc12: O, 14.880
[NH-]C(=O)c1c[nH]c2cc(O)ccc12: N, 15.435

### C=CC(CCO)OC=N

C=CC(CC[O-])OC=N: O, 15.812

### COc1csc(C(N)=O)n1

COc1csc(C([NH-])=O)n1: N, 15.317

### CC(=O)Oc1cccc(C(=O)OCC(F)(F)F)c1

[CH2-]C(=O)Oc1cccc(C(=O)OCC(F)(F)F)c1: C, 15.451

### O=C(CC(F)(F)F)c1nc2ccccc2[nH]1

O=C(CC(F)(F)F)c1nc2ccccc2[n-]1: N, 14.321
O=C([CH-]C(F)(F)F)c1nc2ccccc2[nH]1: C, 14.592